**Length of the C-N bond by substituent, calculated (isolated molecules)**

substituent: molecule, length of the C-N bond (Å)
methoxy: COCNS(=O)(=O)CF, 1.447
formyl: O=CCNS(=O)(=O)CF, 1.450
cyano: N#CCNS(=O)(=O)CF, 1.450
benzyl: O=S(=O)(CF)NCCc1ccccc1, 1.456
H: CNS(=O)(=O)CF, 1.459
ethynyl: C#CCNS(=O)(=O)CF, 1.460
ethyl: CCCNS(=O)(=O)CF, 1.464
vinyl: C=CCNS(=O)(=O)CF, 1.464